## Proton affinities of COc1ccc(-c2ccccc2)cc1, calculated (isolated molecules, 298.15 K, machine-learned potential, ±0.03 eV)

ion formed: atom | proton affinity (eV)
C[OH+]c1ccc(-c2ccccc2)cc1: O | 8.210